## Enthalpies of isomers, computed (isolated molecules, 298.15 K, ±1.1 kJ/mol)

### C12H19N4O3P

isomer: ΔH relative to the lowest isomer listed (kJ/mol)
- CP(C)[C@@]1(NO)O[C@H](N)C[C@@H]1C#Cc1cc(CN)on1: 0.0
- CP(C)[C@@]1(NO)O[C@@H](N)C[C@H]1C#Cc1cc(CN)on1: 9.0
- CP(C)[C@@]1(NO)O[C@H](N)C[C@H]1C#Cc1cc(CN)on1: 10.4
- CP(C)[C@@]1(NO)O[C@@H](N)C[C@@H]1C#Cc1cc(CN)on1: 14.5

### C9H17NO

- CN(C)[C@H]1CC[C@@H](C=O)CC1: 0.0
- CN(C)[C@H]1CC[C@H](C=O)CC1: 0.1

### C3H6BNO2S

- N#C[C@@H](CS)B(O)O: 0.0
- N#CCSCB(O)O: 21.9

### C9H8O4

- O=C[C@@H]1COC(=O)[C@H]1c1ccco1: 0.0
- O=C[C@@H]1COC(=O)[C@@H]1c1ccco1: 2.0